Bond dissociation enthalpies, calculated (gas phase, 298.15 K, ±3 kJ/mol)

**CS(=O)(=O)CC=Cc1cccc(S)c1**

bond	radicals formed	bond dissociation enthalpy (kJ/mol)
C-C	[CH]=CCS(C)(=O)=O + Sc1c[c]ccc1	491
C-H	CS(=O)(=O)CC=Cc1cc[c]c(S)c1 + [H]	474
C-H	CS(=O)(=O)CC=Cc1[c]ccc(S)c1 + [H]	473
C-H	CS(=O)(=O)CC=Cc1c[c]cc(S)c1 + [H]	472
C-H	CS(=O)(=O)CC=Cc1[c]c(S)ccc1 + [H]	471
C-H	CS(=O)(=O)C[C]=Cc1cccc(S)c1 + [H]	460
C-C	[CH2]S(C)(=O)=O + [CH]=Cc1cccc(S)c1	440
C-H	CS(=O)(=O)CC=[C]c1cccc(S)c1 + [H]	438
C-H	[CH2]S(=O)(=O)CC=Cc1cccc(S)c1 + [H]	438
C-S	CS(=O)(=O)CC=Cc1c[c]ccc1 + [SH]	367
C-H	CS(=O)(=O)[CH]C=Cc1cccc(S)c1 + [H]	347
S-H	CS(=O)(=O)CC=Cc1cccc([S])c1 + [H]	338
C-S	[CH3] + O=[S](=O)CC=Cc1cccc(S)c1	302
C-S	C[S](=O)=O + [CH2]C=Cc1cccc(S)c1	226

**CS(=O)(=O)CC=Cc1cccc([N+](=O)[O-])c1**

bond	radicals formed	bond dissociation enthalpy (kJ/mol)
C-C	[CH]=CCS(C)(=O)=O + O=[N+]([O-])c1c[c]ccc1	492
C-H	CS(=O)(=O)CC=Cc1cc[c]c([N+](=O)[O-])c1 + [H]	486
C-H	CS(=O)(=O)CC=Cc1[c]c([N+](=O)[O-])ccc1 + [H]	484
C-H	CS(=O)(=O)CC=Cc1c[c]cc([N+](=O)[O-])c1 + [H]	475
C-H	CS(=O)(=O)CC=Cc1[c]ccc([N+](=O)[O-])c1 + [H]	473
C-H	CS(=O)(=O)C[C]=Cc1cccc([N+](=O)[O-])c1 + [H]	462
C-H	CS(=O)(=O)CC=[C]c1cccc([N+](=O)[O-])c1 + [H]	440
C-H	[CH2]S(=O)(=O)CC=Cc1cccc([N+](=O)[O-])c1 + [H]	439
C-C	[CH2]S(C)(=O)=O + [CH]=Cc1cccc([N+](=O)[O-])c1	438
C-H	CS(=O)(=O)[CH]C=Cc1cccc([N+](=O)[O-])c1 + [H]	351
C-N	CS(=O)(=O)CC=Cc1c[c]ccc1 + O=[N+][O-]	306
C-S	[CH3] + O=[N+]([O-])c1cccc(C=CC[S](=O)=O)c1	303
C-S	C[S](=O)=O + [CH2]C=Cc1cccc([N+](=O)[O-])c1	224